## Conformers, calculated (gas phase, atoms numbered as in the SMILES, hydrogens last, ±0.1 kcal/mol)

### N#C[C@H]1CCc2cnc3cccnc3c2CC1

| conformer | shape | ΔE (kcal/mol) |
| --- | --- | --- |
| 1 | differs in other angles | 0.00 |
| 2 | differs in other angles | 3.19 |
| 3 | differs in other angles | 3.40 |

### N#C[C@H]1CN(C#Cc2[nH]cnc2Cl)CC[C@H]1C(=O)O

| conformer | shape | ΔE (kcal/mol) |
| --- | --- | --- |
| 1 | C15-C16-C17-O18 -13°; C16-C17-O19-H30 180° | 0.00 |
| 2 | C15-C16-C17-O18 145°; C16-C17-O19-H30 -178° | 0.18 |
| 3 | C15-C16-C17-O18 98°; C16-C17-O19-H30 178° | 1.06 |
| 4 | C15-C16-C17-O18 103°; C16-C17-O19-H30 179° | 1.23 |

### N#C[C@H]1CN(C#Cc2[nH]cnc2Cl)CC[C@@H]1C(=O)O

| conformer | shape | ΔE (kcal/mol) |
| --- | --- | --- |
| 1 | C15-C16-C17-O18 -129°; C16-C17-O19-H30 178°; hydrogen bond N9-H···N1 2.16 Å | 0.00 |
| 2 | C15-C16-C17-O18 -135°; C16-C17-O19-H30 177° | 3.01 |
| 3 | C15-C16-C17-O18 -96°; C16-C17-O19-H30 -178° | 3.12 |
| 4 | C15-C16-C17-O18 -95°; C16-C17-O19-H30 -178° | 3.43 |
| 5 | C15-C16-C17-O18 89°; C16-C17-O19-H30 179° | 4.02 |